Geometry (calculated, gas phase, Å, at the energy minimum)

36
C11H23NO
C -0.5362 -0.7379 -2.2895
H 1.9850 0.1260 -2.2523
H -3.4107 -0.3174 1.1863
C -1.9427 -1.6362 1.5660
O -1.2901 -1.6531 0.3064
H -0.9938 0.2469 -2.3875
H 0.0007 -0.9451 -3.2163
C 2.5421 0.4618 -0.2138
N -2.6488 -0.4191 1.8480
H 4.3039 1.6626 0.2106
C 1.4811 0.3153 -1.2988
C 1.1148 -2.1665 -1.1100
H -3.0964 2.0062 2.8675
H 1.7211 -2.2856 -2.0094
H 0.3700 -2.9593 -1.0876
C -1.7632 0.7410 1.7436
C 0.4360 -0.7954 -1.1108
C -0.3108 -0.6216 0.2199
C 3.5372 1.5627 -0.5562
H -3.2971 2.1132 1.1145
H 3.0334 2.5250 -0.6544
H -1.0486 0.6530 2.5694
C -2.5645 2.0146 1.9181
H -1.9142 2.8879 1.8851
H 0.9674 1.2737 -1.4208
H 2.0737 0.6875 0.7468
H 4.0349 1.3531 -1.5035
H 3.0750 -0.4816 -0.0841
H -1.6649 0.9356 -0.3950
H 0.4099 -0.7779 1.0376
H 1.7638 -2.2935 -0.2431
C -0.9781 0.7331 0.4312
H -1.1978 -1.7867 2.3556
H -2.6367 -2.4722 1.5551
H -0.2286 1.5269 0.4475
H -1.3266 -1.4772 -2.1759

Structure: CCCC(C)(C)[C@H]1C[C@@H](C)NCO1

34
C12H21Br
H 2.2966 -2.2642 1.0335
H -0.0098 -2.6477 -0.9253
H 1.6254 -2.1751 -1.3486
C 0.8698 -2.1030 -0.5630
Br -0.6453 4.3421 0.6102
C 0.0101 -0.0837 -1.7471
H -0.5616 -3.1960 1.5336
H -2.1356 1.1086 -0.7032
H 1.3914 -0.0894 -0.0817
C 0.5091 2.3969 -1.0757
H -2.5716 2.2664 0.5184
C 0.5327 1.3017 -2.1394
H -0.1121 1.4907 1.4881
C -0.0418 -1.1697 2.0192
H 1.0188 3.2743 -1.4744
C 0.3315 -2.6299 1.8151
C -0.9808 0.9346 1.1242
H 1.5768 1.1905 -2.4426
H -0.7999 -1.0790 2.7999
H -1.0785 -0.1175 -1.7899
H 0.3447 -0.7719 -2.5269
H -0.0035 1.6465 -3.0277
C 1.3727 -2.7565 0.7145
C -1.7195 1.7618 0.0649
C 0.4853 -0.6286 -0.3880
H 0.6996 -3.0595 2.7480
C -0.8755 2.8214 -0.6284
H 1.6173 -3.8037 0.5306
C -0.5516 -0.4891 0.7441
H -1.4500 -1.0284 0.4117
H -1.4291 3.2604 -1.4558
H 1.0834 2.0837 -0.2031
H -1.6368 0.8337 1.9907
H 0.8378 -0.6203 2.3743

Structure: Br[C@H]1CCC[C@@H]2CCCC[C@H]2CC1

22
C10H9Cl2N
H 0.7188 1.9732 -2.4322
C -1.2137 0.1645 1.4043
H -3.2696 -0.0075 -0.2933
C 1.0056 -0.9532 1.4499
H -0.3213 -0.6644 3.1166
C -0.1067 1.1488 -0.6240
C -0.1416 1.5217 -1.9614
N 1.9478 -1.4200 2.1775
H 2.9414 -1.9700 0.3804
C 3.0900 -1.9156 1.4604
H -3.3362 0.6396 -2.6798
Cl 4.4800 -0.8245 1.7268
Cl -1.3550 1.7813 -4.3572
C -1.3051 1.3216 -2.6914
C -1.2213 0.5718 -0.0077
H 0.7867 1.3386 -0.0458
C -2.3898 0.4152 -0.7598
C -0.2180 -0.4587 2.0597
H 1.0789 -0.9435 0.3589
H -2.1164 0.3891 1.9606
C -2.4364 0.7747 -2.0987
H 3.3819 -2.8826 1.8563

Structure: ClC/N=C/C=C\c1ccc(Cl)cc1

22
C10H9Cl2N
H 1.5830 0.3216 -0.1578
H 0.3130 -0.4505 1.6368
Cl -0.8668 -4.4996 1.8671
C -1.3069 1.8109 -1.1036
H 2.3075 2.6795 -0.0715
H -2.3179 1.5723 -1.4058
H 0.7875 -3.7966 0.3539
C -0.4371 0.7764 -0.7417
H -1.6306 -0.8199 -1.5843
C 0.2072 -1.4600 1.2498
C -0.6008 -1.6158 0.0407
C -0.9033 3.1365 -1.0647
Cl 0.9137 5.0838 -0.6347
H -1.0327 -2.5890 -0.1492
C 0.6964 -3.7308 1.4371
C 0.3978 3.4349 -0.6787
H -1.5814 3.9325 -1.3328
C 0.8736 1.1054 -0.3814
C 1.2935 2.4285 -0.3447
H 1.4605 -4.3319 1.9142
C -0.9229 -0.6068 -0.7910
N 0.7669 -2.3815 1.9422

Structure: ClC/N=C\C=C/c1ccc(Cl)cc1

27
C12H10F3NO
C -0.3690 -0.0620 2.5281
H 0.1356 -0.6464 -4.0319
C 0.7953 1.8572 1.6470
H -1.8689 -1.4209 -2.0274
C 0.8377 1.4379 4.1165
C -0.6887 -0.1057 -1.2529
C -0.7411 -0.4302 1.2419
H 1.3703 -0.1976 -1.8847
H -1.3506 -1.3053 1.0788
N -1.1758 1.9738 -2.8073
F 1.1170 2.7387 4.2357
F -0.0979 1.1431 5.0253
F 1.9446 0.7668 4.4696
C -0.9802 1.0749 -2.1063
C -0.0718 -2.6606 -3.4947
H -0.3230 -2.9917 -4.4916
H 0.7300 -1.6917 -1.1860
C 0.4191 1.4892 0.3622
O -1.8213 -0.9386 -1.1933
C 0.1907 -1.3790 -3.2344
H 0.7085 2.1089 -0.4762
C -0.3452 0.3439 0.1550
H -0.6851 -0.6549 3.3740
C 0.3997 1.0787 2.7277
C 0.5099 -0.8676 -1.8652
H 1.3795 2.7510 1.8071
H -0.0194 -3.4119 -2.7170

Structure: C=CC[C@](O)(C#N)c1ccc(C(F)(F)F)cc1

22
C7H13NO
H -1.6226 -1.3116 -1.9058
H 0.4206 0.0965 -2.1724
C -1.2845 -0.3444 1.2549
C 2.7687 1.8938 -0.2434
H 0.1885 1.5193 -0.1806
H -3.1519 -2.3510 0.2986
H 0.7463 -1.0077 1.4255
C -1.3014 -0.6311 -1.1199
H -1.8468 0.5931 1.1419
H 0.4555 0.5992 2.0845
C 0.2104 -0.0698 1.2590
H 2.7398 -0.1827 -0.0025
H -1.5976 -0.8151 2.1843
H 2.2098 2.8151 -0.3453
N -1.6079 -1.2548 0.1625
C 0.1920 -0.3624 -1.2101
O -3.0417 -1.4037 0.1910
H 3.8467 1.9619 -0.2607
H -1.8674 0.3046 -1.2279
H 0.7304 -1.3124 -1.1626
C 2.1485 0.7234 -0.1024
C 0.6648 0.5395 -0.0686

Structure: C=CC1CCN(O)CC1